Calculated positions (Å), molecules relaxed and distorted. Atoms in the order of the SMILES, hydrogens last

# N#Cc1ccc(CC(=N)c2ccc(Cl)cc2)cc1

2837 meV higher:
Positions:
N1 -4.442 -0.861 3.825
C2 -3.415 -0.633 3.342
C3 -2.142 -0.350 2.745
C4 -1.630 0.949 2.779
C5 -0.404 1.217 2.191
C6 0.330 0.208 1.569
C7 1.676 0.513 0.953
C8 1.965 -0.304 -0.287
N9 2.852 -1.223 -0.331
C10 1.161 -0.039 -1.509
C11 1.371 -0.817 -2.652
C12 0.644 -0.593 -3.808
C13 -0.307 0.423 -3.827
Cl14 -1.219 0.706 -5.267
C15 -0.537 1.209 -2.708
C16 0.260 0.789 -1.814
C17 -0.191 -1.087 1.544
C18 -1.417 -1.369 2.126
H19 -2.197 1.735 3.257
H20 -0.012 2.226 2.213
H21 1.734 1.577 0.720
H22 2.462 0.305 1.681
H23 3.328 -1.300 0.566
H24 2.116 -1.598 -2.613
H25 0.805 -1.193 -4.691
H26 -1.281 1.990 -2.740
H27 0.003 1.585 -0.685
H28 0.362 -1.880 1.056
H29 -1.819 -2.371 2.101

Relaxed:
Positions:
N1 -4.442 -0.861 3.825
C2 -3.415 -0.633 3.342
C3 -2.142 -0.350 2.745
C4 -1.630 0.949 2.779
C5 -0.404 1.217 2.191
C6 0.330 0.208 1.569
C7 1.676 0.513 0.953
C8 1.965 -0.304 -0.287
N9 2.852 -1.223 -0.331
C10 1.161 -0.039 -1.509
C11 1.371 -0.817 -2.652
C12 0.644 -0.593 -3.808
C13 -0.307 0.423 -3.827
Cl14 -1.219 0.706 -5.267
C15 -0.537 1.209 -2.708
C16 0.201 0.973 -1.553
C17 -0.191 -1.087 1.544
C18 -1.417 -1.369 2.126
H19 -2.197 1.735 3.257
H20 -0.012 2.226 2.213
H21 1.734 1.577 0.720
H22 2.462 0.305 1.681
H23 3.328 -1.300 0.566
H24 2.116 -1.598 -2.613
H25 0.805 -1.193 -4.691
H26 -1.281 1.990 -2.740
H27 0.003 1.585 -0.685
H28 0.362 -1.880 1.056
H29 -1.819 -2.371 2.101

# C=C(C)[C@H](C#N)CCN

964 meV higher:
Positions:
C1 1.364 0.915 1.337
C2 1.212 0.063 0.354
C3 2.184 0.065 -0.788
C4 0.045 -0.905 0.377
C5 0.515 -2.299 0.344
N6 0.893 -3.409 0.227
C7 -0.928 -0.575 -0.671
C8 -1.580 0.786 -0.593
N9 -2.322 0.863 0.686
H10 2.266 1.656 1.339
H11 0.719 1.031 2.124
H12 3.025 0.711 -0.669
H13 1.603 0.289 -1.753
H14 2.577 -1.020 -0.911
H15 -0.509 -0.762 1.377
H16 -1.669 -1.389 -0.682
H17 -0.494 -0.648 -1.707
H18 -0.739 1.435 -0.618
H19 -2.172 0.936 -1.399
H20 -3.130 0.372 0.614
H21 -2.603 1.855 0.816

Relaxed:
Positions:
C1 1.407 0.959 1.377
C2 1.230 0.086 0.384
C3 2.140 0.011 -0.805
C4 0.055 -0.869 0.421
C5 0.526 -2.257 0.349
N6 0.898 -3.350 0.261
C7 -0.960 -0.614 -0.708
C8 -1.592 0.763 -0.599
N9 -2.316 0.883 0.666
H10 2.233 1.657 1.364
H11 0.730 0.995 2.218
H12 2.986 0.682 -0.684
H13 1.616 0.288 -1.720
H14 2.515 -1.004 -0.943
H15 -0.465 -0.742 1.370
H16 -1.736 -1.380 -0.653
H17 -0.475 -0.728 -1.678
H18 -0.810 1.522 -0.605
H19 -2.218 0.933 -1.480
H20 -3.161 0.325 0.639
H21 -2.605 1.838 0.821

# CC(=O)C/C=N\CC(N)=O

11247 meV higher:
Positions:
C1 0.223 -1.163 3.474
C2 0.502 0.098 2.503
O3 1.176 0.854 2.760
C4 0.260 -0.114 1.185
C5 0.530 0.580 0.230
N6 0.266 0.799 -1.195
C7 -0.578 -0.140 -1.614
C8 -0.664 0.099 -3.041
N9 -0.275 1.455 -3.803
O10 -1.526 -0.482 -3.828
H11 0.568 -0.828 4.334
H12 -0.921 -1.242 3.633
H13 0.767 -2.076 3.115
H14 0.357 -1.213 0.990
H15 -0.913 -0.238 1.122
H16 1.252 1.689 0.632
H17 -1.470 -0.144 -1.157
H18 -0.277 -0.948 -1.689
H19 0.425 1.778 -3.199
H20 -0.270 1.346 -4.768

Relaxed:
Positions:
C1 0.326 -1.118 3.479
C2 0.616 0.015 2.531
O3 1.215 1.007 2.873
C4 0.098 -0.160 1.114
C5 0.618 0.866 0.149
N6 0.353 0.915 -1.094
C7 -0.533 -0.095 -1.645
C8 -0.805 0.098 -3.127
N9 -0.189 1.159 -3.687
O10 -1.533 -0.672 -3.726
H11 0.617 -0.841 4.487
H12 -0.732 -1.377 3.450
H13 0.883 -2.001 3.166
H14 0.328 -1.171 0.767
H15 -0.995 -0.119 1.156
H16 1.274 1.626 0.560
H17 -1.505 -0.099 -1.146
H18 -0.115 -1.099 -1.534
H19 0.402 1.735 -3.114
H20 -0.319 1.336 -4.664

# O=C[C@H](/C=C/B(O)O)CF

2147 meV higher:
Positions:
O1 1.488 2.077 -1.502
C2 1.251 2.052 -0.228
C3 0.430 1.205 0.564
C4 0.115 -0.021 -0.146
C5 0.118 -1.192 0.352
B6 -0.270 -2.585 -0.336
O7 -0.630 -3.679 0.504
O8 -0.216 -2.758 -1.706
C9 -0.923 1.989 0.631
F10 -0.741 3.230 1.170
H11 1.952 2.851 0.373
H12 0.714 0.979 1.511
H13 0.228 -0.042 -1.312
H14 0.067 -1.314 1.508
H15 -0.700 -4.415 -0.135
H16 -0.039 -1.820 -2.211
H17 -1.670 1.495 1.184
H18 -1.406 2.235 -0.370

Relaxed:
Positions:
O1 1.483 2.099 -1.437
C2 1.377 2.107 -0.235
C3 0.383 1.231 0.509
C4 0.167 -0.078 -0.191
C5 0.002 -1.251 0.431
B6 -0.252 -2.601 -0.310
O7 -0.570 -3.686 0.445
O8 -0.179 -2.759 -1.664
C9 -0.942 1.983 0.583
F10 -0.742 3.218 1.181
H11 1.988 2.784 0.381
H12 0.739 1.068 1.528
H13 0.131 -0.004 -1.275
H14 0.040 -1.260 1.516
H15 -0.706 -4.467 -0.094
H16 0.084 -1.969 -2.134
H17 -1.661 1.428 1.181
H18 -1.341 2.154 -0.416

# CC(=O)O[C@H]1CC[C@H]([S@](C)=O)C1=O

Relaxed:
Positions:
C1 2.359 -1.738 3.081
C2 1.652 -1.101 1.926
O3 2.017 -1.118 0.778
O4 0.523 -0.483 2.331
C5 -0.248 0.111 1.293
C6 0.340 1.356 0.645
C7 -0.354 1.412 -0.726
C8 -0.502 -0.046 -1.160
S9 -2.038 -0.395 -2.072
C10 -1.645 0.601 -3.516
O11 -3.109 0.333 -1.346
C12 -0.538 -0.848 0.138
O13 -0.795 -2.016 0.243
H14 1.707 -2.483 3.531
H15 2.581 -0.988 3.836
H16 3.273 -2.203 2.729
H17 -1.211 0.338 1.754
H18 0.158 2.251 1.235
H19 1.412 1.228 0.521
H20 0.203 2.010 -1.442
H21 -1.355 1.837 -0.623
H22 0.330 -0.421 -1.759
H23 -0.761 0.197 -4.008
H24 -2.505 0.531 -4.178
H25 -1.494 1.634 -3.212

484 meV higher:
Positions:
C1 2.332 -1.725 3.101
C2 1.664 -1.107 1.920
O3 2.022 -1.142 0.753
O4 0.534 -0.492 2.317
C5 -0.214 0.117 1.311
C6 0.333 1.336 0.627
C7 -0.360 1.409 -0.706
C8 -0.467 -0.087 -1.168
S9 -2.031 -0.360 -2.088
C10 -1.613 0.581 -3.531
O11 -3.110 0.342 -1.338
C12 -0.524 -0.833 0.161
O13 -0.818 -2.037 0.218
H14 1.700 -2.464 3.524
H15 2.595 -0.972 3.864
H16 3.273 -2.210 2.735
H17 -1.238 0.305 1.782
H18 0.143 2.245 1.265
H19 1.392 1.235 0.525
H20 0.235 2.002 -1.439
H21 -1.323 1.862 -0.607
H22 0.343 -0.479 -1.751
H23 -0.787 0.205 -4.019
H24 -2.521 0.512 -4.189
H25 -1.479 1.614 -3.225

# CN(C)[C@H](O)C[S@@](C)=O

3543 meV higher:
Positions:
C1 0.095 -2.008 -2.134
N2 0.371 -1.290 -1.002
C3 1.749 -0.909 -1.017
C4 -0.449 -0.384 -0.439
O5 -0.578 0.745 -1.488
C6 -0.100 0.255 0.834
S7 -1.440 1.010 1.690
C8 -0.589 2.016 2.898
O9 -1.827 2.121 0.710
H10 -0.058 -1.266 -2.974
H11 0.492 -2.873 -2.330
H12 -0.956 -2.437 -1.837
H13 1.827 -0.132 -1.902
H14 2.454 -1.678 -1.415
H15 2.294 -0.532 -0.154
H16 -1.528 -0.749 -0.243
H17 -1.008 1.606 -1.065
H18 0.668 0.886 0.880
H19 0.180 -0.716 1.632
H20 -1.351 2.589 3.528
H21 -0.163 1.097 3.627
H22 0.136 2.594 2.430

Relaxed:
Positions:
C1 -0.063 -2.015 -2.086
N2 0.433 -1.345 -0.891
C3 1.791 -0.864 -1.114
C4 -0.478 -0.321 -0.460
O5 -0.538 0.732 -1.404
C6 -0.085 0.224 0.914
S7 -1.498 1.103 1.607
C8 -0.609 1.933 2.922
O9 -1.860 2.153 0.609
H10 -0.078 -1.357 -2.961
H11 0.574 -2.872 -2.301
H12 -1.075 -2.376 -1.905
H13 1.847 -0.127 -1.921
H14 2.419 -1.714 -1.370
H15 2.192 -0.417 -0.206
H16 -1.460 -0.802 -0.377
H17 -1.076 1.438 -1.012
H18 0.741 0.930 0.827
H19 0.166 -0.590 1.595
H20 -1.324 2.558 3.449
H21 -0.196 1.186 3.599
H22 0.175 2.544 2.481